Computed tautomeric equilibria (isolated molecules, 298.15 K, machine-learned potential, ±0.3 kcal/mol)

tautomer A,tautomer B,ΔH (A to B) (kcal/mol),ΔG (A to B) (kcal/mol)
CS(=O)(=O)C=CC#CO,CS(=O)(=O)C=CC=C=O,-32.6,-31.7
N#CCC=CC#CO,N#CCC=CC=C=O,-31.0,-30.0
N=C(O)C=CC#CO,NC(=O)C=CC=C=O,-43.9,-43.8
N=C(O)C=CC=C=O,NC(=O)C=CC=C=O,-11.8,-12.6
NC(=O)C=CC#CO,NC(=O)C=CC=C=O,-32.9,-31.6
OC#CC=CBr,O=C=CC=CBr,-32.0,-31.1
O=C(O)C=CC#CO,O=C=CC=CC(=O)O,-33.7,-32.0
OC#CC=CC(F)(F)F,O=C=CC=CC(F)(F)F,-32.1,-31.0
OC#CC=CC(F)F,O=C=CC=CC(F)F,-31.9,-30.9
O=CC=CC#CO,O=C=CC=CC=O,-32.4,-31.6
OC#CC=CF,O=C=CC=CF,-31.5,-30.4
O=C=CCC=O,O=C=CC=CO,4.4,4.5
O=CCC#CO,O=C=CC=CO,-25.6,-24.5
O=C=CCC=S,O=C=CC=CS,-5.9,-6.0
OC#CCC=S,O=C=CC=CS,-36.3,-35.6
OC#CC=CS,O=C=CC=CS,-29.6,-28.7